# Acidities (computed, gas phase, 298.15 K, from a machine-learned potential, ±2 kJ/mol)

## CN(C)c1cc(-c2ccccc2)[nH]n1

{"ion_formed": "CN(C)c1cc(-c2ccccc2)[n-]n1", "atom": "N", "deprotonation_enthalpy_kj_per_mol": 1452}

## C=CCC#CCS

{"ion_formed": "C=CCC#CC[S-]", "atom": "S", "deprotonation_enthalpy_kj_per_mol": 1459}

## O=CCC(=O)NCCO

{"ion_formed": "O=C[CH-]C(=O)NCCO", "atom": "C", "deprotonation_enthalpy_kj_per_mol": 1380}
{"ion_formed": "O=CCC(=O)[N-]CCO", "atom": "N", "deprotonation_enthalpy_kj_per_mol": 1437}
{"ion_formed": "O=CCC(=O)NCC[O-]", "atom": "O", "deprotonation_enthalpy_kj_per_mol": 1497}

## O=C(F)CCO

{"ion_formed": "O=C(F)[CH-]CO", "atom": "C", "deprotonation_enthalpy_kj_per_mol": 1479}
{"ion_formed": "O=C(F)CC[O-]", "atom": "O", "deprotonation_enthalpy_kj_per_mol": 1536}

## CC(=O)OCCOS(C)(=O)=O

{"ion_formed": "[CH2-]C(=O)OCCOS(C)(=O)=O", "atom": "C", "deprotonation_enthalpy_kj_per_mol": 1500}
{"ion_formed": "[CH2-]S(=O)(=O)OCCOC(C)=O", "atom": "C", "deprotonation_enthalpy_kj_per_mol": 1505}

## CC(=O)N(C(C)=O)c1c[nH]nc1NN

{"ion_formed": "CC(=O)N(C(C)=O)c1c[n-]nc1NN", "atom": "N", "deprotonation_enthalpy_kj_per_mol": 1425}
{"ion_formed": "[CH2-]C(=O)N(C(C)=O)c1c[nH]nc1NN", "atom": "C", "deprotonation_enthalpy_kj_per_mol": 1469}
{"ion_formed": "CC(=O)N(C(C)=O)c1c[nH]nc1[N-]N", "atom": "N", "deprotonation_enthalpy_kj_per_mol": 1503}